Computed effects of one substituent (isolated molecules, 298.15 K, machine-learned potential, ±2 kJ/mol):

Bond dissociation enthalpy:

| substituent | molecule | product | bond dissociation enthalpy (kJ/mol) |
| --- | --- | --- | --- |
| H | O=C(NCBr)c1ccccc1 | O=C(NCBr)c1[c]cccc1 + [H] | 462.5 |
| methyl | CC(Br)NC(=O)c1ccccc1 | CC(Br)NC(=O)c1[c]cccc1 + [H] | 462.5 |
| phenyl | O=C(NC(Br)c1ccccc1)c1ccccc1 | O=C(NC(Br)c1ccccc1)c1[c]cccc1 + [H] | 463.6 |
| dimethylamino | CN(C)C(Br)NC(=O)c1ccccc1 | CN(C)C(Br)NC(=O)c1[c]cccc1 + [H] | 463.8 |
| mercapto | O=C(NC(S)Br)c1ccccc1 | O=C(NC(S)Br)c1[c]cccc1 + [H] | 464.3 |
| methylthio | CSC(Br)NC(=O)c1ccccc1 | CSC(Br)NC(=O)c1[c]cccc1 + [H] | 464.3 |
| hydroxy | O=C(NC(O)Br)c1ccccc1 | O=C(NC(O)Br)c1[c]cccc1 + [H] | 464.4 |
| hydroxymethyl | O=C(NC(Br)CO)c1ccccc1 | O=C(NC(Br)CO)c1[c]cccc1 + [H] | 464.8 |
| formyl | O=CC(Br)NC(=O)c1ccccc1 | O=CC(Br)NC(=O)c1[c]cccc1 + [H] | 465.1 |
| amino | NC(Br)NC(=O)c1ccccc1 | NC(Br)NC(=O)c1[c]cccc1 + [H] | 465.6 |
| carbamoyl | NC(=O)C(Br)NC(=O)c1ccccc1 | NC(=O)C(Br)NC(=O)c1[c]cccc1 + [H] | 465.7 |
| acetamido | CC(=O)NC(Br)NC(=O)c1ccccc1 | CC(=O)NC(Br)NC(=O)c1[c]cccc1 + [H] | 467.0 |

| substituent | molecule | product | bond dissociation enthalpy (kJ/mol) |
| --- | --- | --- | --- |
| H | C=CCCC=O | [CH2]CC=C + [CH]=O | 351.1 |
| dimethylamino | C=CCCC(=O)N(C)C | [CH2]CC=C + CN(C)[C]=O | 357.3 |
| cyanomethyl | C=CCCC(=O)CC#N | [CH2]CC=C + N#CC[C]=O | 364.0 |
| acetoxy | C=CCCC(=O)OC(C)=O | [CH2]CC=C + CC(=O)O[C]=O | 378.4 |
| hydroxy | C=CCCC(=O)O | [CH2]CC=C + O=[C]O | 390.4 |
| methoxy | C=CCCC(=O)OC | [CH2]CC=C + CO[C]=O | 393.9 |
| fluoro | C=CCCC(=O)F | [CH2]CC=C + O=[C]F | 406.3 |

Deprotonation enthalpy:

| substituent | molecule | product | deprotonation enthalpy (kJ/mol) |
| --- | --- | --- | --- |
| carboxy | COCNC(=O)NCC(=O)O | COC[N-]C(=O)NCC(=O)O | 1416.9 |
| bromo | COCNC(=O)NCBr | COC[N-]C(=O)NCBr | 1439.8 |
| nitro | COCNC(=O)NC[N+](=O)[O-] | COC[N-]C(=O)NC[N+](=O)[O-] | 1450.1 |
| chloro | COCNC(=O)NCCl | COC[N-]C(=O)NCCl | 1450.3 |
| cyano | COCNC(=O)NCC#N | COC[N-]C(=O)NCC#N | 1457.1 |
| trifluoromethyl | COCNC(=O)NCC(F)(F)F | COC[N-]C(=O)NCC(F)(F)F | 1465.5 |
| acetamido | COCNC(=O)NCNC(C)=O | COC[N-]C(=O)NCNC(C)=O | 1467.6 |
| acetyl | COCNC(=O)NCC(C)=O | COC[N-]C(=O)NCC(C)=O | 1468.4 |
| formyl | COCNC(=O)NCC=O | COC[N-]C(=O)NCC=O | 1470.2 |
| methylthio | COCNC(=O)NCSC | COC[N-]C(=O)NCSC | 1471.0 |
| methyl | CCNC(=O)NCOC | CCNC(=O)[N-]COC | 1496.0 |
| ethyl | CCCNC(=O)NCOC | CCCNC(=O)[N-]COC | 1499.7 |